## Geometry, computed (gas phase, Å, at the energy minimum)

### C#CN1CCC(C#N)CC1, C8H10N2

Rotational constants (GHz): 3.044, 0.925, 0.877

20
C#CN1CCC(C#N)CC1
C 2.013 -1.349 2.136
C 1.667 -0.554 1.295
N 1.294 0.341 0.355
C 0.206 1.236 0.762
C -1.140 0.523 0.760
C -1.420 -0.107 -0.614
C -1.644 0.946 -1.614
N -1.787 1.786 -2.397
C -0.245 -1.000 -1.043
C 1.068 -0.231 -0.977
H 2.383 -2.011 2.877
H 0.438 1.628 1.749
H 0.194 2.071 0.058
H -1.121 -0.278 1.501
H -1.937 1.215 1.029
H -2.333 -0.701 -0.565
H -0.409 -1.386 -2.049
H -0.197 -1.849 -0.358
H 1.059 0.598 -1.688
H 1.910 -0.876 -1.218

### C#CN1CCC(C=C)CC1, C9H13N

Rotational constants (GHz): 4.260, 0.678, 0.614

23
C#CN1CCC(C=C)CC1
C -0.950 2.606 -3.275
C -0.709 1.982 -2.269
N -0.442 1.296 -1.138
C 0.958 0.884 -1.004
C 1.217 0.371 0.400
C 0.270 -0.777 0.755
C 0.491 -1.248 2.157
C 0.865 -2.482 2.493
C -1.174 -0.315 0.548
C -1.387 0.212 -0.859
H -1.170 3.181 -4.137
H 1.581 1.748 -1.227
H 1.191 0.101 -1.740
H 1.075 1.188 1.111
H 2.253 0.039 0.479
H 0.467 -1.611 0.073
H 0.328 -0.510 2.938
H 1.011 -2.766 3.525
H 1.037 -3.240 1.740
H -1.405 0.477 1.265
H -1.861 -1.141 0.734
H -2.393 0.608 -0.980
H -1.255 -0.600 -1.589

### C#CN1CCC(N)CC1, C7H12N2

Rotational constants (GHz): 4.492, 0.968, 0.833

21
C#CN1CCC(N)CC1
C -1.083 -2.874 -2.378
C -0.690 -2.075 -1.563
N -0.246 -1.190 -0.646
C 0.776 -0.268 -1.149
C 1.397 0.494 0.008
C 0.333 1.234 0.802
N 0.947 1.886 1.954
C -0.718 0.242 1.275
C -1.312 -0.519 0.104
H -1.412 -3.603 -3.075
H 0.331 0.432 -1.870
H 1.524 -0.857 -1.675
H 1.910 -0.200 0.676
H 2.137 1.197 -0.381
H -0.158 1.949 0.124
H 0.254 2.408 2.476
H 1.645 2.553 1.649
H -1.517 0.762 1.809
H -0.249 -0.455 1.970
H -1.862 0.167 -0.556
H -2.007 -1.282 0.445

### C#CN1CCC(NC(C)=O)CC1, C9H14N2O

Rotational constants (GHz): 2.737, 0.430, 0.398

26
C#CN1CCC(NC(C)=O)CC1
C 0.984 4.608 -0.863
C 0.707 3.463 -0.593
N 0.405 2.183 -0.312
C -0.470 1.962 0.837
C -1.207 0.633 0.660
C -0.346 -0.363 -0.120
N -0.754 -1.718 0.197
C -0.420 -2.766 -0.601
C -0.882 -4.123 -0.130
O 0.221 -2.619 -1.627
C 1.128 -0.112 0.174
C 1.538 1.246 -0.392
H 1.200 5.610 -1.132
H -1.169 2.792 0.891
H 0.112 1.964 1.766
H -1.433 0.227 1.650
H -2.153 0.785 0.143
H -0.501 -0.226 -1.190
H -1.255 -1.893 1.048
H -1.597 -4.071 0.689
H -1.329 -4.646 -0.970
H -0.012 -4.692 0.193
H 1.287 -0.147 1.254
H 1.732 -0.894 -0.280
H 1.810 1.153 -1.442
H 2.402 1.643 0.149

### C#CN1CCC(OC(C)=O)CC1, C9H13NO2

Rotational constants (GHz): 3.123, 0.421, 0.393

25
C#CN1CCC(OC(C)=O)CC1
C -4.038 0.369 2.493
C -2.980 0.184 1.942
N -1.792 -0.032 1.337
C -1.032 1.189 1.053
C 0.388 0.830 0.648
C 0.364 -0.114 -0.540
O 1.694 -0.564 -0.858
C 2.447 0.286 -1.582
C 3.810 -0.288 -1.829
O 2.060 1.359 -1.971
C -0.456 -1.348 -0.229
C -1.859 -0.944 0.193
H -4.955 0.520 3.004
H -1.034 1.801 1.951
H -1.520 1.762 0.252
H 0.890 0.335 1.481
H 0.938 1.734 0.391
H -0.039 0.405 -1.411
H 3.720 -1.242 -2.344
H 4.305 -0.472 -0.878
H 4.391 0.407 -2.425
H -0.505 -1.995 -1.105
H 0.023 -1.902 0.579
H -2.437 -1.815 0.493
H -2.384 -0.464 -0.645

### C#CN1CCC(OC)CC1, C8H13NO

Rotational constants (GHz): 4.086, 0.685, 0.611

23
C#CN1CCC(OC)CC1
C 0.988 0.821 4.079
C 0.729 0.444 2.961
N 0.446 0.007 1.716
C -0.983 -0.177 1.451
C -1.175 -0.930 0.147
C -0.485 -0.215 -0.997
O -0.681 -1.000 -2.157
C -0.365 -0.325 -3.354
C 0.988 -0.010 -0.667
C 1.141 0.731 0.650
H 1.231 1.116 5.068
H -1.486 0.799 1.404
H -1.408 -0.731 2.285
H -0.754 -1.932 0.234
H -2.238 -1.027 -0.073
H -0.956 0.768 -1.146
H -0.927 0.611 -3.436
H -0.647 -0.982 -4.171
H 0.702 -0.103 -3.434
H 1.467 -0.988 -0.599
H 1.487 0.561 -1.452
H 0.737 1.750 0.560
H 2.188 0.814 0.931